## Vibrations, computed (isolated molecules, harmonic)

### COC(=O)[C@@H](O)[C@@]1([C@@H](C)CO)CS[C@H](O)[C@@H]1CCc1cncnn1, C15H23N3O5S

Vibrational wavenumbers, cm⁻¹: 19, 24, 43, 46, 62, 67, 87, 98, 117, 119, 139, 151, 158, 163, 189, 200, 219, 247, 262, 272, 278, 294, 299, 309, 333, 345, 349, 369, 382, 390, 396, 417, 448, 461, 488, 505, 530, 567, 592, 625, 639, 646, 704, 739, 782, 787, 795, 810, 827, 841, 898, 913, 924, 939, 950, 958, 967, 1000, 1001, 1014, 1016, 1038, 1041, 1057, 1083, 1087, 1096, 1116, 1124, 1140, 1160, 1176, 1184, 1186, 1196, 1218, 1220, 1231, 1237, 1250, 1262, 1280, 1291, 1294, 1300, 1318, 1324, 1328, 1352, 1359, 1363, 1383, 1392, 1405, 1410, 1416, 1423, 1446, 1451, 1464, 1483, 1488, 1493, 1497, 1497, 1504, 1507, 1536, 1556, 1561, 1615, 1770, 2981, 2999, 3035, 3054, 3061, 3064, 3069, 3072, 3084, 3096, 3110, 3112, 3116, 3133, 3138, 3155, 3166, 3168, 3186, 3209, 3727, 3830, 3852
Zero-point energy: 1018.3 kJ/mol
Entropy at 298.15 K (vibrations below 60 cm^-1 counted as 60): 690.4 J/(mol K)
Rotational constants (GHz): 0.291, 0.165, 0.145

### COC(=O)[C@@H](O)[C@@]1([C@@H](C)CO)CS[C@H](O)[C@H]1CCc1cncnn1, C15H23N3O5S

Vibrational wavenumbers, cm⁻¹: 18, 37, 48, 65, 68, 78, 94, 108, 110, 135, 149, 163, 169, 178, 201, 214, 226, 248, 256, 264, 274, 284, 314, 325, 336, 352, 370, 379, 391, 406, 428, 469, 488, 495, 498, 502, 538, 588, 619, 639, 645, 665, 698, 752, 759, 779, 784, 813, 830, 856, 867, 917, 925, 930, 943, 962, 985, 1001, 1010, 1021, 1025, 1044, 1054, 1059, 1081, 1088, 1103, 1109, 1117, 1134, 1153, 1159, 1184, 1188, 1195, 1208, 1221, 1227, 1234, 1249, 1254, 1275, 1278, 1285, 1306, 1312, 1324, 1334, 1355, 1360, 1383, 1394, 1400, 1410, 1414, 1422, 1431, 1449, 1453, 1462, 1484, 1485, 1493, 1496, 1498, 1504, 1507, 1511, 1532, 1560, 1613, 1774, 2996, 3017, 3027, 3048, 3049, 3061, 3067, 3073, 3081, 3090, 3099, 3103, 3117, 3119, 3140, 3152, 3157, 3183, 3184, 3208, 3686, 3786, 3803
Zero-point energy: 1019.8 kJ/mol
Entropy at 298.15 K (vibrations below 60 cm^-1 counted as 60): 677.9 J/(mol K)
Rotational constants (GHz): 0.325, 0.173, 0.138

### COC(=O)[C@@H](O)[C@@]1(CCn2ncnc2Br)OCC[C@@H]1[Si](C)(C)C, C14H24BrN3O4Si

Vibrational wavenumbers, cm⁻¹: 22, 34, 47, 53, 55, 74, 80, 97, 110, 136, 152, 154, 163, 167, 174, 177, 198, 203, 207, 214, 224, 228, 235, 246, 263, 273, 311, 329, 339, 360, 374, 394, 426, 439, 445, 509, 530, 598, 624, 636, 667, 671, 684, 694, 697, 700, 703, 730, 763, 774, 791, 846, 861, 865, 885, 896, 900, 928, 935, 949, 968, 979, 996, 1009, 1028, 1054, 1074, 1078, 1101, 1122, 1151, 1185, 1188, 1208, 1210, 1218, 1232, 1246, 1260, 1271, 1288, 1289, 1296, 1298, 1304, 1314, 1321, 1334, 1347, 1362, 1382, 1390, 1402, 1413, 1449, 1460, 1460, 1464, 1470, 1473, 1477, 1484, 1486, 1491, 1496, 1499, 1503, 1509, 1523, 1526, 1771, 3008, 3024, 3025, 3027, 3038, 3056, 3060, 3065, 3071, 3073, 3102, 3105, 3107, 3108, 3111, 3114, 3118, 3121, 3122, 3150, 3158, 3185, 3272, 3742
Zero-point energy: 1005.2 kJ/mol
Entropy at 298.15 K (vibrations below 60 cm^-1 counted as 60): 716.8 J/(mol K)
Rotational constants (GHz): 0.304, 0.143, 0.122

### COC(=O)[C@@H](O)[C@@]1(CCn2ncnc2Br)OCC[C@H]1[Si](C)(C)C, C14H24BrN3O4Si

Vibrational wavenumbers, cm⁻¹: 12, 21, 30, 36, 52, 57, 69, 85, 93, 120, 132, 149, 155, 160, 163, 176, 182, 189, 195, 205, 208, 219, 220, 233, 239, 245, 256, 331, 344, 358, 362, 388, 419, 428, 447, 462, 516, 576, 635, 670, 676, 684, 694, 697, 701, 703, 742, 761, 766, 775, 807, 818, 837, 865, 867, 874, 897, 898, 941, 958, 971, 977, 1003, 1024, 1039, 1075, 1078, 1081, 1100, 1124, 1155, 1176, 1184, 1204, 1206, 1217, 1224, 1247, 1258, 1259, 1284, 1287, 1293, 1295, 1300, 1313, 1323, 1341, 1345, 1364, 1370, 1384, 1391, 1420, 1448, 1458, 1462, 1466, 1470, 1475, 1478, 1484, 1487, 1496, 1498, 1502, 1506, 1506, 1524, 1534, 1778, 2991, 3023, 3026, 3027, 3027, 3050, 3059, 3069, 3088, 3090, 3098, 3100, 3103, 3105, 3107, 3110, 3117, 3130, 3131, 3154, 3164, 3186, 3274, 3748
Zero-point energy: 1002.8 kJ/mol
Entropy at 298.15 K (vibrations below 60 cm^-1 counted as 60): 734.1 J/(mol K)
Rotational constants (GHz): 0.255, 0.148, 0.112

### COC(=O)[C@@H](O)[C@]1(CCn2ncnc2Br)OCC[C@@H]1[Si](C)(C)C, C14H24BrN3O4Si

Vibrational wavenumbers, cm⁻¹: 16, 28, 39, 53, 60, 69, 70, 86, 116, 122, 144, 152, 161, 162, 167, 180, 189, 194, 206, 207, 212, 222, 229, 238, 258, 261, 274, 321, 343, 364, 384, 412, 433, 451, 463, 492, 523, 589, 626, 637, 668, 671, 678, 687, 697, 698, 700, 733, 769, 775, 808, 830, 860, 862, 875, 882, 897, 926, 938, 942, 970, 976, 987, 996, 1027, 1056, 1076, 1082, 1102, 1133, 1153, 1184, 1201, 1206, 1208, 1219, 1221, 1238, 1254, 1271, 1281, 1284, 1294, 1300, 1305, 1311, 1333, 1347, 1360, 1367, 1387, 1393, 1403, 1411, 1453, 1455, 1457, 1458, 1465, 1469, 1476, 1480, 1483, 1488, 1493, 1497, 1500, 1508, 1523, 1530, 1786, 3018, 3024, 3029, 3042, 3046, 3060, 3064, 3066, 3070, 3075, 3097, 3098, 3102, 3103, 3105, 3110, 3124, 3125, 3136, 3150, 3157, 3185, 3272, 3705
Zero-point energy: 1004.1 kJ/mol
Entropy at 298.15 K (vibrations below 60 cm^-1 counted as 60): 724.0 J/(mol K)
Rotational constants (GHz): 0.272, 0.152, 0.132